# Computed geometry (gas phase, Å, at the energy minimum)

32
C10H17BrN2OSi
C -0.1715 0.2283 1.3847
C -3.0446 0.9217 -0.2966
H -3.7366 1.4619 -0.9449
H -0.5988 0.1200 -3.3647
C 1.8494 -0.9945 2.2803
H -1.1765 0.4916 1.7189
H -1.8916 -0.9233 -2.7693
H 0.3815 2.5172 -1.6565
H -3.4571 -0.0747 -0.1289
H -2.2635 0.6854 -3.3810
C 1.1237 -0.4855 -0.7458
H 1.3415 -2.5637 -0.2173
N 3.7956 -1.5438 1.3890
H 0.4216 1.1498 1.4125
O 3.9211 -1.2061 2.7152
Si -1.3558 0.8281 -1.0926
C -0.2361 -0.2957 -0.0557
C 1.9642 -1.6666 -0.2468
N 2.7116 -0.8653 3.2484
H 1.7129 0.4327 -0.6621
C -1.5361 0.1079 -2.8081
H 0.9560 -0.6459 -1.8127
H -3.0237 1.4409 0.6619
C 2.5303 -1.4242 1.1056
H -1.2374 3.1921 -1.8087
C 0.4134 -0.6829 2.4607
H 0.2736 -0.2442 3.4442
C -0.6095 2.5390 -1.2003
Br -0.5870 -2.3726 2.5515
H -0.7474 -1.2669 -0.0374
H 2.7918 -1.8600 -0.9279
H -0.5154 2.9993 -0.2156
SMILES: C[Si](C)(C)[C@H]1CCc2nonc2[C@H](Br)C1